## Reaction enthalpies from bond strengths, computed (isolated molecules, 298.15 K, bond dissociation enthalpies in kcal/mol, from a machine-learned potential, ±0.5 kcal/mol)

OCCC=CP + CCl -> C + OCC(Cl)C=CP; broken H-C in OCCC=CP 86.0, C-Cl in CCl 83.6; formed H-C in C 104.7, C-Cl in OCC(Cl)C=CP 71.5; ΔH 169.6 - 176.2 = -6.6 kcal/mol

CC(C)(C)c1cc(C(F)(F)F)ccn1 + O -> CO + CC(C)c1cc(C(F)(F)F)ccn1; broken C-C in CC(C)(C)c1cc(C(F)(F)F)ccn1 75.8, O-H in O 118.6; formed C-O in CO 91.8, C-H in CC(C)c1cc(C(F)(F)F)ccn1 86.1; ΔH 194.4 - 177.9 = 16.5 kcal/mol

COC(=O)C(=O)CC=O + O -> O=CCO + COC(=O)C=O; broken C-C in COC(=O)C(=O)CC=O 76.5, O-H in O 118.6; formed C-O in O=CCO 88.3, C-H in COC(=O)C=O 89.7; ΔH 195.1 - 178.0 = 17.1 kcal/mol